Enthalpies of homolysis (calculated, gas phase, 298.15 K, ±1.9 kJ/mol):

CSC(C)(C)CC#N

bond,radicals formed,enthalpy of homolysis (kJ/mol)
C-C,[CH2]C(C)(C)SC + [C]#N,502.1
C-H,[CH2]C(C)(CC#N)SC + [H],424.4
C-H,[CH2]SC(C)(C)CC#N + [H],391.6
C-H,CSC(C)(C)[CH]C#N + [H],389.0
C-C,CS[C](C)CC#N + [CH3],350.6
C-C,CS[C](C)C + [CH2]C#N,319.2
C-S,[CH3] + CC(C)([S])CC#N,310.0
C-S,C[S] + C[C](C)CC#N,296.8

C=Cc1nc(Br)cs1

bond,radicals formed,enthalpy of homolysis (kJ/mol)
C-H,C=Cc1nc(Br)[c]s1 + [H],501.2
C-C,[CH]=C + Brc1cs[c]n1,493.8
C-H,[CH]=Cc1nc(Br)cs1 + [H],467.0
C-H,C=[C]c1nc(Br)cs1 + [H],435.5
C-Br,C=Cc1n[c]cs1 + [Br],343.5

c1csc(C2CO2)c1

bond,radicals formed,enthalpy of homolysis (kJ/mol)
C-H,[c]1ccc(C2CO2)s1 + [H],490.4
C-H,[c]1ccsc1C1CO1 + [H],485.9
C-H,[c]1csc(C2CO2)c1 + [H],482.9
C-C,[c]1cccs1 + [CH]1CO1,474.2
C-H,[CH]1OC1c1cccs1 + [H],432.9
C-H,c1csc([C]2CO2)c1 + [H],398.2

CC#CCN=C=O

bond,radicals formed,enthalpy of homolysis (kJ/mol)
C-C,[CH3] + [C]#CCN=C=O,530.3
C-C,[C]#CC + [CH2]N=C=O,478.2
C-H,[CH2]C#CCN=C=O + [H],382.6
C-H,CC#C[CH]N=C=O + [H],341.2
C-N,[CH2]C#CC + [N]=C=O,318.6